Electron affinities of radicals, calculated (isolated molecules, 298.15 K, machine-learned potential, ±0.03 eV)

| radical | anion | electron affinity (eV) |
| --- | --- | --- |
| O=S(=O)(Nc1nnn[nH]1)[C]1CCc2cnccc2C1 | O=S(=O)(Nc1nnn[nH]1)[C-]1CCc2cnccc2C1 | 2.980 |
| O=S(=O)([N]c1nnn[nH]1)C1CCc2cnccc2C1 | O=S(=O)([N-]c1nnn[nH]1)C1CCc2cnccc2C1 | 4.224 |
| O=S(=O)(NC1=NN=N[N]1)C1CCc2cnccc2C1 | O=S(=O)(Nc1nnn[n-]1)C1CCc2cnccc2C1 | 4.269 |